A relaxed molecule, calculated positions (Å). Atoms in no particular order

{"atoms": ["H", "H", "H", "C", "C", "O", "O", "C", "H", "H", "C", "H", "B", "C", "H", "O", "H", "C", "O", "H"],
 "positions": [[0.479, 1.006, -0.95], [-0.397, -1.886, -1.438], [-2.698, -0.976, -0.684], [-0.4, -0.977, -0.843], [0.685, -0.002, -1.295], [0.566, 1.727, 1.374], [2.374, -0.173, 0.406], [-0.785, -1.213, 0.581], [-2.268, -0.047, 1.639], [3.483, -1.507, -1.04], [-1.439, 0.091, 0.945], [1.157, 0.972, 1.238], [-0.757, 1.491, 1.195], [-1.752, -0.57, -0.374], [0.741, 0.0, -2.381], [-1.616, 2.547, 1.306], [-0.92, -2.167, 1.057], [1.992, -0.44, -0.711], [2.696, -1.235, -1.53], [-1.141, 3.358, 1.504]]}

Bonds of each atom but hydrogen, with their lengths:
C4: H2 1.086, C5 1.527, C8 1.494, C14 1.488
C5: H1 1.085, C4 1.527, H15 1.087, C18 1.497
O6: H12 0.968, B13 1.356
O7: C18 1.210
C8: C4 1.494, C11 1.504, C14 1.504, H17 1.075
C11: C8 1.504, H9 1.090, B13 1.577, C14 1.508
B13: O6 1.356, C11 1.577, O16 1.366
C14: H3 1.075, C4 1.488, C8 1.504, C11 1.508
O16: B13 1.366, H20 0.960
C18: C5 1.497, O7 1.210, O19 1.341
O19: H10 0.966, C18 1.341

Double bond: O7=C18

C11 [C@@H]: H9, B13, C14 clockwise seen from C8

SMILES: O=C(O)C[C@H]1[C@H]2[C@@H](B(O)O)[C@@H]12

Atoms in the order of the SMILES: O7, C18, O19, C5, C4, C8, C11, B13, O6, O16, C14